Heats of reaction, computed (isolated molecules, 298.15 K, ±0.02 eV):

reaction,heat of reaction (eV)
CC(C#N)CC1CC1 + methane (C) -> hydrogen cyanide (C#N) + CC(C)CC1CC1,0.453
CC(C#N)CC1CC1 + chlorine (ClCl) -> CC(C#N)C(Cl)C1CC1 + hydrogen chloride (Cl),-1.275
CC(C#N)CC1CC1 + chlorine (ClCl) -> CC(C#N)CC1CC1Cl + hydrogen chloride (Cl),-1.200
CC(C#N)CC1CC1 + hydrogen ([H][H]) -> CC(C)CC(C)C#N,-1.622
CC(C#N)CC1CC1 + methane (C) -> CC(C)C#N + methylcyclopropane (CC1CC1),0.154
CC(C#N)CC1CC1 + water (O) -> CC(CC1CC1)C(N)=O,-0.726
CC(C#N)CC1CC1 + hydrogen ([H][H]) -> CCCCC(C)C#N,-1.559
CC(C#N)CN(C)C + chlorine (ClCl) -> CN(C)CC(C)(Cl)C#N + hydrogen chloride (Cl),-1.135
CC(C#N)CN(C)C + water (O) -> CC(CN(C)C)C(N)=O,-0.853
CC(C#N)CN(C)C + chlorine (ClCl) -> CC(C#N)CN(C)CCl + hydrogen chloride (Cl),-1.466
CC(C#N)CN(C)C + methane (C) -> ethane (CC) + CN(C)CCC#N,0.174
CC(C#N)CS + methane (C) -> CCC#N + CCS,0.150
CC(C#N)CS + chlorine (ClCl) -> CC(C#N)C(S)Cl + hydrogen chloride (Cl),-1.151
CC(C#N)CS + chlorine (ClCl) -> CC(Cl)(C#N)CS + hydrogen chloride (Cl),-1.149
CC(C#N)CS + methane (C) -> hydrogen cyanide (C#N) + CC(C)CS,0.391
CC(C#N)CS + water (O) -> CC(CS)C(N)=O,-0.798
isobutane (CC(C)C) + methane (C) -> ethane (CC) + propane (CCC),0.196
isobutane (CC(C)C) + chlorine (ClCl) -> CC(C)(C)Cl + hydrogen chloride (Cl),-1.467
isobutane (CC(C)C) + chlorine (ClCl) -> CC(C)CCl + hydrogen chloride (Cl),-1.253